**Geometry (calculated, isolated molecules, Å, at the energy minimum)**

34
C12H15N3O4
O 3.4869 -2.9874 -0.6339
H 1.7741 -2.1511 -1.5162
C -4.9883 2.6567 -1.1651
H 5.9329 -2.7594 0.3164
H -5.2041 4.7375 -0.4203
C -2.4282 2.3817 0.7231
H 4.0749 -1.2618 -1.5988
H 5.9856 -2.8641 -1.4459
C -5.6041 3.7420 -0.3086
N -2.6755 1.0936 0.4818
C 4.2850 -1.8064 -0.6719
O 0.3813 -1.4756 0.6521
N -1.2469 2.9395 1.0236
H 0.2476 -3.8219 -0.4697
C -4.6984 2.7311 0.2925
C 1.2156 -3.6849 -0.0135
C 5.7334 -2.2191 -0.6068
H 0.7417 2.4606 1.2971
H -5.6078 1.8449 -1.5119
H 2.0843 -2.3371 1.5467
C 2.1366 -2.6875 -0.6439
H -5.0792 1.9686 0.9533
C 1.4727 -2.3762 0.6584
C 0.7177 -0.2020 0.8566
C -0.4487 0.7237 0.8082
H -4.1922 2.9541 -1.8303
H 4.0124 -1.1573 0.1641
N -1.6521 0.2478 0.5275
O 1.8387 0.1916 1.0694
O -3.4371 3.2449 0.6799
H -6.6541 3.6831 -0.0694
H 1.6675 -4.5576 0.4312
C -0.2459 2.0874 1.0629
H 6.3738 -1.3390 -0.6389
SMILES: CCO[C@H]1C[C@@H]1OC(=O)c1cnc(OC2CC2)nn1